Calculated molecules in contact (gas phase, best geometry found, against the relaxed molecules far apart, machine-learned potential, ±0.1 kcal/mol)

pair: interaction energy (kcal/mol); closest contact
FC(F)F (fluoroform) with Fc1ccccc1 (fluorobenzene): -3.4; H···C 2.82 Å
C[S@@](=O)C1CC1 with ClC(Cl)Cl (chloroform): -7.9; O···H 2.00 Å
C[C@@H](N)C#N with NC=O (formamide): -8.7; N···H 2.11 Å